## Conformers (calculated, gas phase, atoms numbered as in the SMILES, hydrogens last, ±0.004 eV)

### CCc1c(Cl)cccc1CC[C@@H]1CCNC[C@H]1C(=O)O

| conformer | shape | energy above the lowest (eV) |
| --- | --- | --- |
| 1 | C1-C2-C3-C4 -93°; C8-C9-C10-C11 -40°; C9-C10-C11-C12 -54°; C10-C11-C12-C13 -59°; C16-C17-C18-O19 95°; C11 on C12 equatorial; C18 on C17 equatorial | 0.000 |
| 2 | C1-C2-C3-C4 -78°; C8-C9-C10-C11 91°; C9-C10-C11-C12 -179°; C10-C11-C12-C13 64°; C16-C17-C18-O19 -118°; C11 on C12 equatorial; C18 on C17 equatorial | 0.012 |
| 3 | C1-C2-C3-C4 86°; C8-C9-C10-C11 -8°; C9-C10-C11-C12 180°; C10-C11-C12-C13 -167°; C16-C17-C18-O19 -151°; C11 on C12 axial; C18 on C17 axial; hydrogen bond O20-H···N15 1.79 Å | 0.037 |
| 4 | C1-C2-C3-C4 91°; C8-C9-C10-C11 70°; C9-C10-C11-C12 68°; C10-C11-C12-C13 -82°; C16-C17-C18-O19 89°; C11 on C12 equatorial; C18 on C17 equatorial | 0.038 |
| 5 | C1-C2-C3-C4 85°; C8-C9-C10-C11 94°; C9-C10-C11-C12 -64°; C10-C11-C12-C13 -68°; C16-C17-C18-O19 132°; C11 on C12 axial; C18 on C17 axial | 0.057 |

### C=C/C(=N/[C@@H]1C[C@@H](NC(C)=O)CCCN1)c1nncs1

| conformer | shape | energy above the lowest (eV) |
| --- | --- | --- |
| 1 | C1-C2-C3-N4 -174°; C3-N4-C5-C6 -97°; C6-C7-N8-C9 -143°; C7-N8-C9-C10 -173°; C2-C3-C16-N17 -107°; hydrogen bond N8-H···N15 2.27 Å | 0.000 |
| 2 | C1-C2-C3-N4 172°; C3-N4-C5-C6 -142°; C6-C7-N8-C9 -91°; C7-N8-C9-C10 176°; C2-C3-C16-N17 117° | 0.122 |
| 3 | C1-C2-C3-N4 172°; C3-N4-C5-C6 -142°; C6-C7-N8-C9 -85°; C7-N8-C9-C10 174°; C2-C3-C16-N17 116° | 0.123 |
| 4 | C1-C2-C3-N4 -172°; C3-N4-C5-C6 -98°; C6-C7-N8-C9 -91°; C7-N8-C9-C10 173°; C2-C3-C16-N17 -110° | 0.182 |
| 5 | C1-C2-C3-N4 -178°; C3-N4-C5-C6 91°; C6-C7-N8-C9 -155°; C7-N8-C9-C10 -177°; C2-C3-C16-N17 -76° | 0.270 |

### C=C/C(=N/[C@@H]1C[C@H](NC(C)=O)CCCN1)c1nncs1

| conformer | shape | energy above the lowest (eV) |
| --- | --- | --- |
| 1 | C1-C2-C3-N4 -173°; C3-N4-C5-C6 -96°; C6-C7-N8-C9 161°; C7-N8-C9-C10 180°; C2-C3-C16-N17 -106° | 0.000 |
| 2 | C1-C2-C3-N4 -173°; C3-N4-C5-C6 -96°; C6-C7-N8-C9 146°; C7-N8-C9-C10 179°; C2-C3-C16-N17 -110° | 0.024 |
| 3 | C1-C2-C3-N4 175°; C3-N4-C5-C6 119°; C6-C7-N8-C9 82°; C7-N8-C9-C10 -177°; C2-C3-C16-N17 91°; hydrogen bond N8-H···N17 2.10 Å | 0.044 |
| 4 | C1-C2-C3-N4 174°; C3-N4-C5-C6 -145°; C6-C7-N8-C9 78°; C7-N8-C9-C10 -179°; C2-C3-C16-N17 109° | 0.082 |
| 5 | C1-C2-C3-N4 -176°; C3-N4-C5-C6 -91°; C6-C7-N8-C9 160°; C7-N8-C9-C10 -178°; C2-C3-C16-N17 -97° | 0.099 |